Reaction energies, calculated (isolated molecules, 298.15 K, from a machine-learned potential, ±3 kJ/mol)

{"reaction": "C#CC1CN(SC)CCO1 + ClCl (chlorine) → C#CC1CN(SC)CC(Cl)O1 + Cl (hydrogen chloride)", "heat_of_reaction_kj_per_mol": -127, "delta_g_kj_per_mol": -125}
{"reaction": "C#CC1CN(SC)CCO1 + ClCl (chlorine) → C#CC1CN(SCCl)CCO1 + Cl (hydrogen chloride)", "heat_of_reaction_kj_per_mol": -113, "delta_g_kj_per_mol": -110}
{"reaction": "C#CC1CN(SC)CCO1 + [H][H] (hydrogen) → C=CC1CN(SC)CCO1", "heat_of_reaction_kj_per_mol": -181, "delta_g_kj_per_mol": -143}
{"reaction": "C#CC1CN(SC)CCO1 + C (methane) → C#C (acetylene) + CSN1CCOC(C)C1", "heat_of_reaction_kj_per_mol": 9, "delta_g_kj_per_mol": 10}
{"reaction": "CC(NC(=O)c1ccccc1)C(F)(F)F + ClCl (chlorine) → CC(Cl)(NC(=O)c1ccccc1)C(F)(F)F + Cl (hydrogen chloride)", "heat_of_reaction_kj_per_mol": -105, "delta_g_kj_per_mol": -99}
{"reaction": "CC(NC(=O)c1ccccc1)C(F)(F)F + C (methane) → CC(NC=O)C(F)(F)F + Cc1ccccc1 (toluene)", "heat_of_reaction_kj_per_mol": 37, "delta_g_kj_per_mol": 23}
{"reaction": "CC(NC(=O)c1ccccc1)C(F)(F)F + O[N+](=O)[O-] (nitric acid) → CC(NC(=O)c1cccc([N+](=O)[O-])c1)C(F)(F)F + O (water)", "heat_of_reaction_kj_per_mol": -123, "delta_g_kj_per_mol": -116}
{"reaction": "CC(NC(=O)c1ccccc1)C(F)(F)F + C (methane) → CC(C)NC(=O)c1ccccc1 + FC(F)F (fluoroform)", "heat_of_reaction_kj_per_mol": 30, "delta_g_kj_per_mol": 21}
{"reaction": "CC(=O)ONCc1ccccc1 + ClCl (chlorine) → CC(=O)ONCc1ccccc1Cl + Cl (hydrogen chloride)", "heat_of_reaction_kj_per_mol": -121, "delta_g_kj_per_mol": -118}
{"reaction": "CC(=O)ONCc1ccccc1 + ClCl (chlorine) → O=C(CCl)ONCc1ccccc1 + Cl (hydrogen chloride)", "heat_of_reaction_kj_per_mol": -95, "delta_g_kj_per_mol": -90}
{"reaction": "CC(=O)ONCc1ccccc1 + ClCl (chlorine) → CC(=O)ONCc1ccc(Cl)cc1 + Cl (hydrogen chloride)", "heat_of_reaction_kj_per_mol": -123, "delta_g_kj_per_mol": -120}
{"reaction": "CC(=O)ONCc1ccccc1 + O[N+](=O)[O-] (nitric acid) → CC(=O)ONCc1cccc([N+](=O)[O-])c1 + O (water)", "heat_of_reaction_kj_per_mol": -129, "delta_g_kj_per_mol": -121}
{"reaction": "C#CCCOC(=O)OCCO + ClCl (chlorine) → C#CCCOC(=O)OCC(O)Cl + Cl (hydrogen chloride)", "heat_of_reaction_kj_per_mol": -141, "delta_g_kj_per_mol": -134}
{"reaction": "C#CCCOC(=O)OCCO → C#CCCOC(=O)OC=C + O (water)", "heat_of_reaction_kj_per_mol": 37, "delta_g_kj_per_mol": -11}
{"reaction": "C#CCCOC(=O)OCCO → C#CCCOC(=O)OCC=O + [H][H] (hydrogen)", "heat_of_reaction_kj_per_mol": 85, "delta_g_kj_per_mol": 48}
{"reaction": "C#CCCOC(=O)OCCO + [H][H] (hydrogen) → C=CCCOC(=O)OCCO", "heat_of_reaction_kj_per_mol": -170, "delta_g_kj_per_mol": -132}